Enthalpies of isomers of C10H14O2 (calculated, isolated molecules, 298.15 K, machine-learned potential, ±0.01 eV)

isomer	relative enthalpy (eV)
C#CCC(=C)CO/C=C/CCO	0.008
C#CCC(=C)CO/C=C\CCO	0.000